Reaction enthalpies from bond strengths (computed, gas phase, 298.15 K, bond dissociation enthalpies in kcal/mol, from a machine-learned potential, ±0.6 kcal/mol):

CN(C)CC=CC(=O)CC1CC1 + hydrogen chloride (Cl) -> chlorocyclopropane (ClC1CC1) + CC(=O)C=CCN(C)C; broken C-C in CN(C)CC=CC(=O)CC1CC1 92.4, Cl-H in hydrogen chloride (Cl) 103.0; formed C-Cl in chlorocyclopropane (ClC1CC1) 91.7, C-H in CC(=O)C=CCN(C)C 96.5; ΔH 195.4 - 188.2 = 7.2 kcal/mol